Bond strengths (calculated, isolated molecules, 298.15 K, ±2 kJ/mol)

COC(=O)CSSCF

bond,radicals formed,bond dissociation enthalpy (kJ/mol)
C-F,[CH2]SSCC(=O)OC + [F],447
C-H,[CH2]OC(=O)CSSCF + [H],419
C-O,C[O] + O=[C]CSSCF,418
C-H,COC(=O)CSS[CH]F + [H],406
C-H,COC(=O)[CH]SSCF + [H],371
C-O,[CH3] + [O]C(=O)CSSCF,369
C-C,CO[C]=O + [CH2]SSCF,362
S-S,COC(=O)C[S] + FC[S],276
C-S,COC(=O)CS[S] + [CH2]F,258
C-S,[CH2]C(=O)OC + FCS[S],238

COC(=O)CSSCc1ccc(F)cc1

bond,radicals formed,bond dissociation enthalpy (kJ/mol)
C-F,COC(=O)CSSCc1cc[c]cc1 + [F],529
C-H,COC(=O)CSSCc1c[c]c(F)cc1 + [H],481
C-H,COC(=O)CSSCc1[c]cc(F)cc1 + [H],474
C-C,[CH2]SSCC(=O)OC + Fc1cc[c]cc1,421
C-O,C[O] + O=[C]CSSCc1ccc(F)cc1,418
C-H,[CH2]OC(=O)CSSCc1ccc(F)cc1 + [H],416
C-O,[CH3] + [O]C(=O)CSSCc1ccc(F)cc1,367
C-H,COC(=O)[CH]SSCc1ccc(F)cc1 + [H],367
C-C,CO[C]=O + [CH2]SSCc1ccc(F)cc1,364
C-H,COC(=O)CSS[CH]c1ccc(F)cc1 + [H],360
S-S,COC(=O)C[S] + Fc1ccc(C[S])cc1,289
C-S,[CH2]C(=O)OC + Fc1ccc(CS[S])cc1,230
C-S,COC(=O)CS[S] + [CH2]c1ccc(F)cc1,211